Calculated heats of reaction (gas phase, 298.15 K, ±0.6 kcal/mol)

{"reaction": "CSNC(=S)NN + ClCl -> NNC(=S)NSCCl + Cl", "type": "chlorination of a saturated carbon", "heat_of_reaction_kcal_per_mol": -26.0, "gibbs_energy_of_reaction_kcal_per_mol": -25.1}